**Binding of pairs of molecules, calculated (isolated molecules, best geometry found, against the relaxed molecules far apart, from a machine-learned potential, ±0.4 kJ/mol)**

pair: interaction energy (kJ/mol), closest contact
hydrogen fluoride (F) with formaldehyde (C=O): -34.6, H···O 1.72 Å
chloromethane (CCl) with naphthalene (c1ccc2ccccc2c1): -17.6, H···C 2.94 Å
C/N=C/N with thiophene (c1ccsc1): -18.7, H···H 2.42 Å
C=CCC(=C)O with tetrahydrofuran (C1CCOC1): -37.9, H···O 1.82 Å
hydrogen bromide (Br) with cyclopentane (C1CCCC1): -7.3, Br···H 3.02 Å
[SiH3][C@@H](Br)CBr with furan (c1ccoc1): -20.3, H···O 2.44 Å
C=C(O)CC#N with chlorobenzene (Clc1ccccc1): -25.6, H···C 2.84 Å
O=C/C=C/[SiH3] with c1cnc[nH]1: -23.5, H···C 2.69 Å